# Calculated electron affinities of radicals (gas phase, 298.15 K, ±0.4 kcal/mol)

radical: anion, electron affinity (kcal/mol)
- CCN[CH]C(=O)OC: CCN[CH-]C(=O)OC, 22.8
- CC[N]CC(=O)OC: CC[N-]CC(=O)OC, 26.7
- C[N]c1nnc[nH]1: C[N-]c1nnc[nH]1, 42.7
- CC(O)[CH]C#N: CC(O)[CH-]C#N, 44.2
- CCCC(C)C[S]: CCCC(C)C[S-], 48.0
- [CH2]C(=O)ON1CCN=N1: [CH2-]C(=O)ON1CCN=N1, 51.1
- CNC1=NN=C[N]1: CNc1nnc[n-]1, 57.2
- C=CCC(O)C[O]: C=CCC(O)C[O-], 57.6
- C=CCC([O])CO: C=CCC([O-])CO, 60.0
- CC([O])CC#N: CC([O-])CC#N, 60.0
- C#CCC([O])OC: C#CCC([O-])OC, 60.8
- CN(C)C1=N[N]N=N1: CN(C)c1nn[n-]n1, 69.0
- [C]#Cc1ccc(F)s1: [C-]#Cc1ccc(F)s1, 74.0
- [C]#CCC(O)OC: [C-]#CCC(O)OC, 75.4
- COC([O])c1nnon1: COC([O-])c1nnon1, 76.7